## Geometry (calculated, isolated molecules, Å, at the energy minimum)

### C[C@@H](Cl)O[C@@](OC[N+](=O)[O-])(C(=O)O)c1cnsn1, C7H8ClN3O6S

Rotational constants (GHz): 0.475, 0.280, 0.274

26
C[C@@H](Cl)O[C@@](OC[N+](=O)[O-])(C(=O)O)c1cnsn1 C7H8ClN3O6S
C 0.23 0.47 -2.87
C 0.54 -0.32 -1.63
Cl 2.33 -0.54 -1.47
O 0.04 0.40 -0.53
C -0.40 -0.34 0.60
O -0.71 0.59 1.60
C 0.01 1.76 1.63
N -0.71 2.84 0.83
O -0.11 3.89 0.71
O -1.82 2.59 0.39
C -1.75 -0.98 0.18
O -1.83 -2.13 -0.18
O -2.77 -0.14 0.16
C 0.64 -1.31 1.10
C 0.82 -2.69 0.79
N 1.91 -3.21 1.34
S 2.63 -2.02 2.17
N 1.60 -0.82 1.88
H 0.65 -0.03 -3.74
H 0.66 1.47 -2.79
H -0.85 0.55 -2.98
H 0.13 -1.32 -1.66
H 1.01 1.70 1.21
H 0.03 2.14 2.65
H -2.48 0.75 0.44
H 0.16 -3.29 0.19

### C[C@@H](Cl)O[C@](OC[N+](=O)[O-])(C(=O)O)c1cnsn1, C7H8ClN3O6S

Rotational constants (GHz): 0.496, 0.291, 0.254

26
C[C@@H](Cl)O[C@](OC[N+](=O)[O-])(C(=O)O)c1cnsn1 C7H8ClN3O6S
C -1.81 -2.10 0.71
C -0.55 -1.29 0.89
Cl 0.72 -2.32 1.64
O -0.15 -0.84 -0.38
C 0.67 0.29 -0.47
O -0.06 1.48 -0.31
C -1.17 1.61 -1.12
N -2.44 1.24 -0.38
O -3.42 1.12 -1.08
O -2.40 1.12 0.83
C 1.29 0.24 -1.89
O 1.36 1.21 -2.59
O 1.70 -0.98 -2.21
C 1.77 0.39 0.57
C 1.62 0.99 1.85
N 2.71 0.92 2.58
S 3.83 0.15 1.69
N 2.97 -0.10 0.34
H -1.61 -2.91 0.02
H -2.12 -2.51 1.67
H -2.60 -1.46 0.32
H -0.69 -0.45 1.57
H -1.30 2.66 -1.38
H -1.16 0.99 -2.01
H 2.12 -0.91 -3.08
H 0.73 1.47 2.22

### C[C@@H](Cl)O[C@@H]1[C@H](CNc2nnns2)O[C@@H]1[Si](C)(C)C, C10H19ClN4O2SSi

Rotational constants (GHz): 0.361, 0.233, 0.192

38
C[C@@H](Cl)O[C@@H]1[C@H](CNc2nnns2)O[C@@H]1[Si](C)(C)C C10H19ClN4O2SSi
C 1.90 -0.28 -2.44
C 0.56 0.38 -2.34
Cl -0.46 -0.18 -3.74
O -0.03 0.01 -1.13
C -1.30 0.57 -0.85
C -1.35 1.86 -0.01
C -0.16 2.74 0.23
N 0.91 2.03 0.91
C 2.14 1.95 0.40
N 2.54 2.62 -0.67
N 3.83 2.37 -0.96
N 4.45 1.57 -0.20
S 3.42 0.99 1.04
O -1.71 1.11 1.18
C -1.94 -0.10 0.37
Si -1.23 -1.68 1.13
C -2.34 -2.12 2.56
C -1.28 -3.01 -0.18
C 0.50 -1.39 1.76
H 2.53 0.04 -1.61
H 1.78 -1.36 -2.40
H 2.39 -0.01 -3.37
H 0.60 1.46 -2.45
H -1.89 0.59 -1.77
H -2.19 2.48 -0.33
H -0.48 3.58 0.85
H 0.23 3.15 -0.70
H 0.62 1.35 1.60
H -3.02 -0.21 0.21
H -1.98 -3.01 3.08
H -2.38 -1.30 3.28
H -3.36 -2.32 2.23
H -0.93 -3.96 0.22
H -2.29 -3.16 -0.55
H -0.65 -2.74 -1.03
H 1.16 -1.06 0.95
H 0.91 -2.31 2.18
H 0.50 -0.64 2.55

### C[C@@H](Cl)O[C@@H]1[C@H]([Si](C)(C)C)O[C@@H]1CNc1nnns1, C10H19ClN4O2SSi

Rotational constants (GHz): 0.356, 0.238, 0.196

38
C[C@@H](Cl)O[C@@H]1[C@H]([Si](C)(C)C)O[C@@H]1CNc1nnns1 C10H19ClN4O2SSi
C 1.41 -2.64 1.61
C 1.15 -1.18 1.84
Cl 2.72 -0.36 2.29
O 0.55 -0.50 0.78
C 1.21 -0.57 -0.47
C 1.01 0.68 -1.33
Si 0.30 2.31 -0.66
C 1.47 2.96 0.63
C 0.21 3.46 -2.13
C -1.41 2.05 0.03
O 0.09 -0.05 -2.22
C 0.44 -1.30 -1.59
C -0.78 -2.14 -1.32
N -1.83 -1.37 -0.67
C -2.28 -1.68 0.55
N -1.97 -2.80 1.18
N -2.59 -2.87 2.38
N -3.34 -1.90 2.71
S -3.36 -0.72 1.48
H 0.47 -3.14 1.41
H 2.10 -2.80 0.78
H 1.86 -3.07 2.50
H 0.50 -1.01 2.69
H 2.24 -0.88 -0.33
H 1.94 0.90 -1.88
H 1.11 3.92 1.02
H 1.55 2.27 1.47
H 2.46 3.11 0.22
H 1.21 3.67 -2.52
H -0.25 4.41 -1.86
H -0.38 3.01 -2.93
H -2.11 1.73 -0.75
H -1.80 2.99 0.43
H -1.41 1.31 0.83
H 1.13 -1.87 -2.23
H -1.15 -2.52 -2.27
H -0.54 -2.99 -0.69
H -1.94 -0.43 -1.00